Computed conformers (gas phase, atoms numbered as in the SMILES, hydrogens last, ±0.4 kJ/mol):

C=Cc1ccc([P@@](C)C/C=C/c2ccccc2)cn1

conformer: shape | relative energy (kJ/mol)
1: C1-C2-C3-C4 -180°; C5-C6-P7-C8 -10°; C6-P7-C9-C10 -52°; P7-C9-C10-C11 91°; C10-C11-C12-C13 -19° | 0.00
2: C1-C2-C3-C4 -180°; C5-C6-P7-C8 -17°; C6-P7-C9-C10 -42°; P7-C9-C10-C11 -99°; C10-C11-C12-C13 168° | 0.23
3: C1-C2-C3-C4 -179°; C5-C6-P7-C8 161°; C6-P7-C9-C10 -43°; P7-C9-C10-C11 -100°; C10-C11-C12-C13 163° | 0.31
4: C1-C2-C3-C4 7°; C5-C6-P7-C8 170°; C6-P7-C9-C10 69°; P7-C9-C10-C11 -100°; C10-C11-C12-C13 17° | 3.82
5: C1-C2-C3-C4 -180°; C5-C6-P7-C8 137°; C6-P7-C9-C10 -177°; P7-C9-C10-C11 112°; C10-C11-C12-C13 15° | 5.34

CC(C)(C)N1CCC(C(F)(F)F)CC1

1: C1-C2-N5-C6 -175°; C7-C8-C9-F10 -178°; C2 on N5 equatorial; C9 on C8 equatorial | 0.00
2: C1-C2-N5-C6 74°; C7-C8-C9-F10 -178° | 19.61
3: C1-C2-N5-C6 -47°; C7-C8-C9-F10 -58° | 27.07
4: C1-C2-N5-C6 163°; C7-C8-C9-F10 -64° | 30.90

C=C[C@@H]1N[C@@H](C)C[C@@H]2[C@@H]1[C@@](Cl)(CC(=O)c1cnco1)C[C@@H]2NC

1: C1-C2-C3-N4 -110°; C9-C10-C12-C13 178°; C10-C12-C13-O14 -78°; C12-C13-C15-C16 -174°; C20-C21-N22-C23 63°; C2 on C3 axial; C6 on C5 equatorial; C21 on C8 equatorial; C10 on C9 equatorial | 0.00
2: C1-C2-C3-N4 -104°; C9-C10-C12-C13 180°; C10-C12-C13-O14 -74°; C12-C13-C15-C16 -177°; C20-C21-N22-C23 74°; C2 on C3 axial; C6 on C5 equatorial; C21 on C8 equatorial; C10 on C9 equatorial | 1.82
3: C1-C2-C3-N4 -109°; C9-C10-C12-C13 -179°; C10-C12-C13-O14 -73°; C12-C13-C15-C16 1°; C20-C21-N22-C23 161°; C2 on C3 axial; C6 on C5 equatorial; C21 on C8 equatorial; C10 on C9 equatorial | 4.59
4: C1-C2-C3-N4 -4°; C9-C10-C12-C13 155°; C10-C12-C13-O14 -83°; C12-C13-C15-C16 -1°; C20-C21-N22-C23 69°; C2 on C3 axial; C6 on C5 equatorial; C21 on C8 equatorial; C10 on C9 equatorial | 11.34
5: C1-C2-C3-N4 -110°; C9-C10-C12-C13 171°; C10-C12-C13-O14 88°; C12-C13-C15-C16 177°; C20-C21-N22-C23 161°; C2 on C3 axial; C6 on C5 equatorial; C21 on C8 equatorial; C10 on C9 equatorial | 11.71

C=C[C@@H]1N[C@@H](C)C[C@@H]2[C@H]1[C@@](Cl)(CC(=O)c1cnco1)C[C@H]2NC

1: C1-C2-C3-N4 -123°; C9-C10-C12-C13 56°; C10-C12-C13-O14 7°; C12-C13-C15-C16 -179°; C20-C21-N22-C23 -72° | 0.00
2: C1-C2-C3-N4 -119°; C9-C10-C12-C13 -179°; C10-C12-C13-O14 -68°; C12-C13-C15-C16 -2°; C20-C21-N22-C23 -70° | 3.50
3: C1-C2-C3-N4 20°; C9-C10-C12-C13 -178°; C10-C12-C13-O14 -66°; C12-C13-C15-C16 1°; C20-C21-N22-C23 -66° | 5.64
4: C1-C2-C3-N4 -125°; C9-C10-C12-C13 72°; C10-C12-C13-O14 81°; C12-C13-C15-C16 176°; C20-C21-N22-C23 -65° | 6.55
5: C1-C2-C3-N4 -4°; C9-C10-C12-C13 176°; C10-C12-C13-O14 -70°; C12-C13-C15-C16 -3°; C20-C21-N22-C23 -168° | 7.37

CC(=O)Oc1cnc(CN)cn1

1: C1-C2-O4-C5 174°; C2-O4-C5-C6 91°; N7-C8-C9-N10 -58°; C8-C9-N10-H19 55° | 0.00
2: C1-C2-O4-C5 178°; C2-O4-C5-C6 65°; N7-C8-C9-N10 54°; C8-C9-N10-H19 60° | 0.27
3: C1-C2-O4-C5 -174°; C2-O4-C5-C6 -98°; N7-C8-C9-N10 161°; C8-C9-N10-H19 -74° | 1.46
4: C1-C2-O4-C5 178°; C2-O4-C5-C6 69°; N7-C8-C9-N10 -164°; C8-C9-N10-H19 -169° | 1.67
5: C1-C2-O4-C5 -177°; C2-O4-C5-C6 -80°; N7-C8-C9-N10 -162°; C8-C9-N10-H19 -167° | 2.00

C=C([C@@H](N)C#N)n1nnnc1N(C)C

1: C1-C2-C3-N4 108°; C2-C3-N4-H18 -179°; C1-C2-N7-N8 -137°; N10-C11-N12-C13 7°; hydrogen bond N4-H···N8 2.23 Å | 0.00
2: C1-C2-C3-N4 -14°; C2-C3-N4-H18 169°; C1-C2-N7-N8 130°; N10-C11-N12-C13 128° | 0.77
3: C1-C2-C3-N4 -11°; C2-C3-N4-H18 -60°; C1-C2-N7-N8 133°; N10-C11-N12-C13 125° | 3.65
4: C1-C2-C3-N4 7°; C2-C3-N4-H18 72°; C1-C2-N7-N8 -46°; N10-C11-N12-C13 116° | 4.39
5: C1-C2-C3-N4 -16°; C2-C3-N4-H18 77°; C1-C2-N7-N8 -169°; N10-C11-N12-C13 17° | 11.54